## Computed bonds broken and formed (gas phase, 298.15 K, bond dissociation enthalpies in kJ/mol, ±3 kJ/mol)

CC(=O)OC(CCC#N)c1ccc(C)cc1 + hydrogen peroxide (OO) -> CC(=O)OC(O)CCC#N + Cc1ccc(O)cc1; broken C-C in CC(=O)OC(CCC#N)c1ccc(C)cc1 431.1, O-O in hydrogen peroxide (OO) 209.5; formed C-O in CC(=O)OC(O)CCC#N 431.0, C-O in Cc1ccc(O)cc1 465.2; ΔH 640.6 - 896.2 = -255.6 kJ/mol

C=Cc1cccc(Cl)n1 + hydrogen chloride (Cl) -> Clc1cccc(Cl)n1 + ethylene (C=C); broken C-C in C=Cc1cccc(Cl)n1 476.2, Cl-H in hydrogen chloride (Cl) 431.1; formed C-Cl in Clc1cccc(Cl)n1 389.0, C-H in ethylene (C=C) 462.1; ΔH 907.3 - 851.1 = 56.2 kJ/mol

CC(=O)NCOC(=O)NCOC(C)=O + methane (C) -> acetone (CC(C)=O) + CC(=O)OCNC(=O)OCN; broken C-N in CC(=O)NCOC(=O)NCOC(C)=O 412.5, C-H in methane (C) 438.0; formed C-C in acetone (CC(C)=O) 352.2, N-H in CC(=O)OCNC(=O)OCN 434.2; ΔH 850.5 - 786.4 = 64.1 kJ/mol